# Calculated geometry (gas phase, Å, at the energy minimum)

27
C8H15NO3
O 0.16 -2.08 0.99
H -1.19 -0.55 0.67
H -1.75 3.92 0.98
N -0.39 1.54 -0.50
C 0.90 -1.33 1.82
H 1.10 -0.55 -0.73
H -0.06 0.89 -2.45
H -0.34 4.62 0.18
C 0.16 -1.77 -2.23
C 0.08 -0.77 -1.08
H 2.33 -1.54 3.37
C -0.97 2.76 -0.61
H -1.44 -2.06 -0.24
H 0.58 -2.72 -1.88
H -0.13 3.28 1.33
O 0.87 -0.12 1.83
O -1.62 3.07 -1.60
H 1.11 -2.84 3.30
C -0.77 3.69 0.56
H -1.60 0.41 -1.77
H 0.79 -1.39 -3.03
H 0.11 1.29 0.35
H 2.40 -2.80 2.11
C 1.74 -2.18 2.71
C -0.70 -1.34 0.10
H -0.83 -1.97 -2.63
C -0.54 0.54 -1.54

Structure: CC(=O)NC[C@H](C)COC(C)=O

27
C7H15NO3S
O -1.92 1.26 -0.52
C -2.45 2.00 1.91
H 1.66 -1.43 0.90
H -0.58 -0.28 1.25
H -1.45 -2.52 -2.02
H 1.72 1.62 0.58
H -3.22 2.67 1.52
O -0.61 3.12 0.45
O 1.80 -2.14 -1.78
C 0.61 -1.87 -1.76
C 1.01 0.45 -1.04
H 2.26 -0.29 2.12
H -0.29 -3.79 -1.59
H -0.29 -3.12 -3.21
H -0.85 -0.47 -1.42
H 0.59 1.35 -1.48
C -0.08 0.69 1.25
S -1.26 1.86 0.61
C -0.44 -2.88 -2.16
C 2.11 -0.44 1.05
H 0.12 0.98 2.29
H -2.88 1.02 2.11
N 0.14 -0.66 -1.36
C 1.23 0.65 0.46
H -1.98 2.43 2.79
H 3.08 -0.46 0.56
H 1.98 0.25 -1.51

Structure: CC(=O)NC[C@H](C)CS(C)(=O)=O

20
C6H11BrO2
H 1.45 3.40 0.87
H 3.04 2.63 0.58
C -0.64 0.42 -0.66
C 1.37 1.50 -0.10
H -2.24 -1.74 -1.21
C 2.01 2.46 0.87
O 1.93 0.96 -1.01
O 0.07 1.32 0.20
C -0.42 -1.03 -0.29
H -0.20 -0.66 1.84
H 1.96 2.05 1.87
H 0.65 -1.23 -0.38
C -0.75 -1.31 1.17
H -0.83 -1.78 -2.27
C -1.17 -1.94 -1.25
H -1.69 0.69 -0.55
H -1.02 -2.98 -1.00
H -0.33 0.59 -1.69
Br -2.63 -1.02 1.60
H -0.56 -2.35 1.42

Structure: CC(=O)OC[C@H](C)CBr

23
C7H12O4
H 0.22 -1.14 -1.02
H -1.46 0.21 2.71
H -0.04 1.71 1.33
C -0.71 -0.26 0.73
C -1.22 -2.49 -0.33
H -1.61 0.10 0.23
H -0.17 -0.99 2.70
H 1.26 0.53 1.17
O -2.41 -2.34 -0.24
C -0.17 -1.46 -0.05
C 0.31 0.86 0.74
H 1.87 1.79 -2.79
C 1.43 2.27 -0.77
O 0.52 1.28 -0.61
O -0.67 -3.66 -0.73
H -1.80 -1.43 2.18
H 2.28 3.45 -2.31
H 0.59 2.97 -2.59
C 1.56 2.65 -2.21
H -1.41 -4.25 -0.92
O 2.03 2.76 0.15
C -1.06 -0.64 2.16
H 0.66 -1.93 0.48

Structure: CC(=O)OC[C@H](C)CC(=O)O